## Effects of one substituent, computed (isolated molecules, 298.15 K, ±0.6 kcal/mol)

### Bond dissociation enthalpy

| substituent | molecule | product | bond dissociation enthalpy (kcal/mol) |
| --- | --- | --- | --- |
| dimethylamino | CN(C)c1ccc(O)cc1 | CN(C)c1c[c]c(O)cc1 + [H] | 112.8 |
| benzyl | Oc1ccc(Cc2ccccc2)cc1 | Oc1[c]cc(Cc2ccccc2)cc1 + [H] | 113.0 |
| acetyl | CC(=O)c1ccc(O)cc1 | CC(=O)c1c[c]c(O)cc1 + [H] | 113.2 |
| 2-hydroxyethyl | OCCc1ccc(O)cc1 | OCCc1c[c]c(O)cc1 + [H] | 113.2 |
| mercapto | Oc1ccc(S)cc1 | Oc1[c]cc(S)cc1 + [H] | 113.2 |
| formyl | O=Cc1ccc(O)cc1 | O=Cc1c[c]c(O)cc1 + [H] | 113.4 |
| carboxy | O=C(O)c1ccc(O)cc1 | O=C(O)c1c[c]c(O)cc1 + [H] | 113.7 |
| trifluoromethyl | Oc1ccc(C(F)(F)F)cc1 | Oc1[c]cc(C(F)(F)F)cc1 + [H] | 113.9 |
| hydroxymethyl | OCc1ccc(O)cc1 | OCc1c[c]c(O)cc1 + [H] | 114.4 |
| vinyl | C=Cc1ccc(O)cc1 | C=Cc1c[c]c(O)cc1 + [H] | 114.6 |
| phenyl | Oc1ccc(-c2ccccc2)cc1 | Oc1[c]cc(-c2ccccc2)cc1 + [H] | 114.7 |
| bromo | Oc1ccc(Br)cc1 | Oc1[c]cc(Br)cc1 + [H] | 115.0 |

| substituent | molecule | product | bond dissociation enthalpy (kcal/mol) |
| --- | --- | --- | --- |
| cyanomethyl | N#CCC(c1ccccc1)c1ccc(C#N)cc1 | N#CCC(c1[c]cccc1)c1ccc(C#N)cc1 + [H] | 111.5 |
| propynyl | CC#CC(c1ccccc1)c1ccc(C#N)cc1 | CC#CC(c1[c]cccc1)c1ccc(C#N)cc1 + [H] | 112.6 |
| cyano | N#Cc1ccc(C(C#N)c2ccccc2)cc1 | N#Cc1ccc(C(C#N)c2[c]cccc2)cc1 + [H] | 112.6 |
| H | N#Cc1ccc(Cc2ccccc2)cc1 | N#Cc1ccc(Cc2[c]cccc2)cc1 + [H] | 112.7 |
| difluoromethyl | N#Cc1ccc(C(c2ccccc2)C(F)F)cc1 | N#Cc1ccc(C(c2[c]cccc2)C(F)F)cc1 + [H] | 112.9 |
| fluoro | N#Cc1ccc(C(F)c2ccccc2)cc1 | N#Cc1ccc(C(F)c2[c]cccc2)cc1 + [H] | 113.0 |
| chloro | N#Cc1ccc(C(Cl)c2ccccc2)cc1 | N#Cc1ccc(C(Cl)c2[c]cccc2)cc1 + [H] | 113.1 |

### Hydrolysis of the C(=O)-O bond with O

| substituent | molecule | product | reaction enthalpy (kcal/mol) |
| --- | --- | --- | --- |
| acetamido | C=CC(NC(C)=O)OC(=O)Cc1ccc(C)cc1 | C=CC(O)NC(C)=O + Cc1ccc(CC(=O)O)cc1 | 1.1 |
| chloromethyl | C=CC(CCl)OC(=O)Cc1ccc(C)cc1 | C=CC(O)CCl + Cc1ccc(CC(=O)O)cc1 | 2.2 |
| propynyl | C=CC(C#CC)OC(=O)Cc1ccc(C)cc1 | C=CC(O)C#CC + Cc1ccc(CC(=O)O)cc1 | 3.2 |
| isopropenyl | C=CC(OC(=O)Cc1ccc(C)cc1)C(=C)C | C=CC(O)C(=C)C + Cc1ccc(CC(=O)O)cc1 | 4.7 |
| H | C=CCOC(=O)Cc1ccc(C)cc1 | C=CCO + Cc1ccc(CC(=O)O)cc1 | 5.0 |
| cyclobutyl | C=CC(OC(=O)Cc1ccc(C)cc1)C1CCC1 | C=CC(O)C1CCC1 + Cc1ccc(CC(=O)O)cc1 | 5.5 |